## Conformers, computed (isolated molecules, atoms numbered as in the SMILES, hydrogens last, ±0.1 kcal/mol)

### C=C[C@@H](OC(=O)CC(=O)OC)c1ccc(Cl)cc1

conformer: shape | relative energy (kcal/mol)
- 1: C1-C2-C3-O4 114°; C2-C3-O4-C5 -94°; C3-O4-C5-O6 2°; O4-C5-C7-C8 69°; C5-C7-C8-O9 9° | 0.00
- 2: C1-C2-C3-O4 -137°; C2-C3-O4-C5 -156°; C3-O4-C5-O6 8°; O4-C5-C7-C8 95°; C5-C7-C8-O9 160° | 0.13
- 3: C1-C2-C3-O4 -128°; C2-C3-O4-C5 -161°; C3-O4-C5-O6 3°; O4-C5-C7-C8 50°; C5-C7-C8-O9 41° | 0.23
- 4: C1-C2-C3-O4 122°; C2-C3-O4-C5 -162°; C3-O4-C5-O6 1°; O4-C5-C7-C8 62°; C5-C7-C8-O9 19° | 0.26
- 5: C1-C2-C3-O4 1°; C2-C3-O4-C5 -92°; C3-O4-C5-O6 1°; O4-C5-C7-C8 -83°; C5-C7-C8-O9 5° | 0.36

### C#CC(=C)/C=C/C(F)(F)F

- 1: C2-C3-C5-C6 0°; C5-C6-C7-F8 121° | 0.00
- 2: C2-C3-C5-C6 144°; C5-C6-C7-F8 -1° | 3.37

### C#CC(=C)/C=C\C(F)(F)F

- 1: C2-C3-C5-C6 135°; C5-C6-C7-F8 84° | 0.00
- 2: C2-C3-C5-C6 1°; C5-C6-C7-F8 180° | 0.13

### C[Si](C)(C)/C=N/OC(=O)CB(O)O

- 1: C1-Si2-C5-N6 122°; C5-N6-O7-C8 -179°; N6-O7-C8-O9 2°; O7-C8-C10-B11 147°; C8-C10-B11-O12 21°; hydrogen bond O12-H···O9 1.92 Å | 0.00
- 2: C1-Si2-C5-N6 -2°; C5-N6-O7-C8 168°; N6-O7-C8-O9 172°; O7-C8-C10-B11 80°; C8-C10-B11-O12 118°; hydrogen bond O13-H···N6 1.93 Å | 1.59
- 3: C1-Si2-C5-N6 125°; C5-N6-O7-C8 -175°; N6-O7-C8-O9 1°; O7-C8-C10-B11 63°; C8-C10-B11-O12 147° | 2.77

### O=C(O)c1cc(CO)on1

- 1: O1-C2-O3-H11 0°; O1-C2-C4-C5 0°; C5-C6-C7-O8 -113°; C6-C7-O8-H15 -62° | 0.00
- 2: O1-C2-O3-H11 180°; O1-C2-C4-C5 -1°; C5-C6-C7-O8 1°; C6-C7-O8-H15 -179°; hydrogen bond O3-H···N10 2.12 Å | 0.13
- 3: O1-C2-O3-H11 -180°; O1-C2-C4-C5 0°; C5-C6-C7-O8 63°; C6-C7-O8-H15 64°; hydrogen bond O3-H···N10 2.13 Å | 0.50
- 4: O1-C2-O3-H11 0°; O1-C2-C4-C5 0°; C5-C6-C7-O8 -1°; C6-C7-O8-H15 180° | 0.65
- 5: O1-C2-O3-H11 0°; O1-C2-C4-C5 -178°; C5-C6-C7-O8 -13°; C6-C7-O8-H15 -69° | 1.40